Geometry, computed (isolated molecules, Å, at the energy minimum)

28
C9H17NO
O 4.407 0.175 -0.190
H -2.453 -2.096 0.126
C 1.858 -0.924 -0.712
H 0.399 -2.108 0.297
H -3.617 0.490 1.270
C 0.013 1.278 -0.255
H -3.175 0.381 -0.432
H 1.585 2.385 -1.257
H -0.873 -0.497 -1.065
C 3.490 0.886 -0.554
H -1.350 -2.367 1.477
H 1.555 -1.305 -1.694
H 1.057 -0.798 1.272
C 0.704 -1.062 0.271
C -2.117 -1.701 1.087
H 3.601 1.974 -0.680
H -0.788 1.924 -0.612
H 2.736 -1.473 -0.385
C -0.480 -0.163 -0.095
H 0.332 1.655 0.721
C 1.181 1.373 -1.228
H -1.221 0.067 1.893
H 0.837 1.123 -2.238
N 2.240 0.465 -0.852
H -2.540 1.688 0.570
H -2.962 -1.735 1.774
C -2.800 0.632 0.563
C -1.621 -0.266 0.929

Structure: CC(C)C1CCN(C=O)CC1

39
C15H23N
H 4.153 1.892 0.121
H -0.415 -0.242 1.591
H 2.665 1.828 -3.377
H 2.586 0.085 -0.668
H -1.837 -2.345 -0.984
C -3.408 -2.297 3.119
H 0.962 -1.146 0.950
H 1.549 1.209 1.261
C -1.350 -1.997 -0.070
H -0.447 -1.331 -2.395
C 3.289 2.040 -2.512
C 0.919 0.286 -1.990
N -0.616 -0.785 -0.403
H 4.032 1.244 -2.427
C 3.388 2.639 -0.099
H 3.897 3.558 -0.392
C -4.339 -0.547 1.759
C -3.360 -0.769 0.800
H 0.197 1.728 0.258
H 0.950 -1.787 -1.410
C -2.426 -2.517 2.155
C 0.202 -0.992 -1.587
C 0.939 0.937 0.400
C 2.479 2.149 -1.223
H 1.689 2.894 -1.376
H -5.129 -1.139 3.669
H -1.675 -3.280 2.314
H 3.821 2.971 -2.708
H -5.084 0.221 1.600
H 2.842 2.844 0.819
C 1.795 0.824 -0.861
C -2.395 -1.759 0.988
C 0.219 -0.363 0.713
H 1.515 0.081 -2.880
C -4.366 -1.312 2.922
H -0.670 -2.800 0.260
H -3.326 -0.170 -0.100
H -3.418 -2.891 4.022
H 0.174 1.041 -2.257

Structure: CC(C)C1CCN(Cc2ccccc2)CC1